**Geometry (computed, gas phase, Å, at the energy minimum)**

27
C13H11N3
C -0.0544 1.1555 -1.4140
H 1.7023 1.2290 -0.1862
C -1.1841 -1.1678 2.0267
C -0.8605 -0.3988 0.9214
C -0.4560 2.4621 -1.1421
H -2.1553 0.5155 -4.0049
H -1.6196 0.1094 0.3470
N 3.2871 -4.1779 1.6614
C -1.4605 3.0670 -1.8904
C 0.4863 -0.3096 0.5841
C 0.9909 -1.6685 2.3368
C -1.6839 1.0634 -3.2012
C 1.0057 0.4895 -0.5848
C 2.7481 -3.3862 2.3079
H 1.6018 -0.1902 -1.1956
C -2.0775 2.3679 -2.9217
C -0.6790 0.4632 -2.4511
H 0.0242 3.0108 -0.3418
H -0.3722 -0.5509 -2.6739
C 2.0529 -2.3945 3.1285
H -1.7566 4.0832 -1.6716
H -2.2112 -1.2758 2.3495
N -0.2666 -1.8165 2.7495
H 1.5888 -2.8919 3.9761
H 2.7875 -1.6781 3.4946
N 1.4161 -0.9470 1.3035
H -2.8544 2.8376 -3.5077
SMILES: N#CCc1nccc(Cc2ccccc2)n1

39
C14H23NO
C -1.2701 0.1856 0.9115
C -1.0266 0.3079 -1.6110
H -0.2420 0.3369 -4.0753
H 1.6727 -0.6504 2.5075
H 0.5385 -1.2540 -3.9744
C 0.7173 -0.1384 2.3777
H -2.0082 -1.2510 -0.4881
H -3.0928 0.1814 2.0828
H -2.8848 0.2719 -0.5231
C 0.2551 -0.2907 4.8050
C 0.1221 -0.4244 1.0064
C -0.2510 -0.5955 3.4679
H 0.0059 -1.5138 0.9095
C -1.0374 1.8278 -1.7478
O -1.5187 0.0277 3.3247
N 1.2517 0.2067 -2.5954
C 1.0110 0.0536 -0.1339
H 0.8914 0.9333 2.4992
H -2.2591 -1.3829 2.0071
H -0.5851 2.3184 -0.8870
H 2.6253 -1.4181 -2.4328
H -0.4802 2.1444 -2.6268
H 1.1011 0.1758 6.8545
C 0.7127 -0.0433 5.8913
C 0.3995 -0.2667 -1.4995
H -0.3834 -1.6839 3.3845
C 0.7023 -0.1673 -3.8895
C -2.1137 -0.2951 2.0774
H 0.3088 -1.3700 -1.5653
C 2.6055 -0.3180 -2.5005
H 3.1253 0.0919 -1.6399
H -2.0631 2.1881 -1.8346
H -1.1766 1.2724 1.0062
H 1.1779 1.1314 -0.0516
C -1.8862 -0.1637 -0.4332
H 1.3982 0.1335 -4.6702
H -1.4850 -0.1096 -2.5095
H 3.1581 -0.0242 -3.3906
H 1.9835 -0.4279 -0.0332
SMILES: C#C[C@@H]1C[C@@H]2C[C@H](N(C)C)[C@H](C)C[C@H]2CO1

22
C9H10N2O
N -1.2120 2.1601 -0.5951
H 1.0357 -1.0013 -1.6373
H -1.2089 3.0192 -1.1290
C 0.5572 -1.0581 -0.6707
H 1.2147 2.3805 0.5050
N -0.0303 -4.5334 2.6323
C -0.0343 -3.5423 2.0331
C -0.0731 0.0735 -0.1527
H -1.1383 -1.2417 2.7944
O 0.0886 1.1311 -2.3274
C -0.6668 -1.1848 1.8241
H 1.0599 -3.1240 -0.3609
H -2.0610 1.6554 -0.8168
H -1.1528 0.8797 1.5117
H -0.6779 0.6255 -2.6112
C 1.1997 2.1827 -0.5635
C 0.5739 -2.2478 0.0426
C -0.0414 1.3842 -0.9266
H 1.1949 3.1277 -1.1058
C -0.6765 0.0007 1.1037
C -0.0425 -2.3137 1.2926
H 2.0913 1.6266 -0.8425
SMILES: C[C@@](N)(O)c1ccc(C#N)cc1